# Heats of reaction (calculated, isolated molecules, 298.15 K, from a machine-learned potential, ±0.6 kcal/mol)

reaction: reaction enthalpy (kcal/mol); ΔG (kcal/mol)
CN=C(CC1CO1)OC + C = CCC1CO1 + CN=COC: 5.4; 3.7
CN=C(CC1CO1)OC + O = CN=C(CC(O)CO)OC: -24.1; -12.8
CN=C(CC1CO1)OC + ClCl = CN=C(CC1OC1Cl)OC + Cl: -30.5; -29.3
CN=C(CC1CO1)OC + C = CC1CO1 + CN=C(C)OC: 1.4; -1.0
CN=C(CCOC)OC + C = CCC(=NC)OC + COC: 5.9; 3.9
CN=C(CCOC)OC + ClCl = CN=C(OC)C(Cl)COC + Cl: -26.1; -25.6
CN=C(CCOC)OC + ClCl = CN=C(CCOCCl)OC + Cl: -32.4; -31.7
CN=C(CCOC)OC + [H][H] = CNC(CCOC)OC: -12.8; -4.1
CN=C(CO)OC + ClCl = CN=C(CO)OCCl + Cl: -27.6; -26.6
CN=C(CO)OC + ClCl = COC(CO)=NCCl + Cl: -30.0; -28.8
CN=C(CO)OC + C = CCO + CN=COC: 4.2; 2.8
CN=C(CO)OC = CN=C(C=O)OC + [H][H]: 20.6; 12.3